Conformers of Nc1ccc2ccc(CCC[C@@H]3CNC[C@H]4CC[C@@H]34)nc2c1, computed (isolated molecules, atoms numbered as in the SMILES, hydrogens last, ±0.004 eV):

conformer,shape,ΔE (eV)
1,H23-N1-C2-C3 161°; C7-C8-C9-C10 111°; C8-C9-C10-C11 -64°; C9-C10-C11-C12 -179°; C10-C11-C12-C13 -178°,0.000
2,H23-N1-C2-C3 -161°; C7-C8-C9-C10 107°; C8-C9-C10-C11 -63°; C9-C10-C11-C12 -177°; C10-C11-C12-C13 -66°,0.001
3,H23-N1-C2-C3 161°; C7-C8-C9-C10 162°; C8-C9-C10-C11 -68°; C9-C10-C11-C12 177°; C10-C11-C12-C13 -175°,0.014
4,H23-N1-C2-C3 -161°; C7-C8-C9-C10 158°; C8-C9-C10-C11 -66°; C9-C10-C11-C12 162°; C10-C11-C12-C13 54°,0.027
5,H23-N1-C2-C3 30°; C7-C8-C9-C10 110°; C8-C9-C10-C11 178°; C9-C10-C11-C12 179°; C10-C11-C12-C13 55°,0.058